A relaxed molecule: calculated positions (Å); atoms in the order of the SMILES, hydrogens last

# CN(C)CC(=O)OCc1ccncc1

C1: at (-0.840, 1.650, -1.336)
N2: at (0.498, 1.882, -1.854)
C3: at (1.295, 2.653, -0.914)
C4: at (1.147, 0.657, -2.290)
C5: at (1.324, -0.351, -1.168)
O6: at (2.146, -0.267, -0.290)
O7: at (0.400, -1.333, -1.234)
C8: at (0.407, -2.258, -0.128)
C9: at (-0.377, -1.704, 1.025)
C10: at (-1.768, -1.767, 1.033)
C11: at (-2.461, -1.214, 2.101)
N12: at (-1.870, -0.619, 3.140)
C13: at (-0.535, -0.565, 3.125)
C14: at (0.248, -1.085, 2.101)
H15: at (-1.418, 1.074, -2.057)
H16: at (-0.849, 1.113, -0.376)
H17: at (-1.330, 2.611, -1.187)
H18: at (1.408, 2.164, 0.061)
H19: at (2.288, 2.819, -1.328)
H20: at (0.814, 3.619, -0.765)
H21: at (2.137, 0.905, -2.670)
H22: at (0.554, 0.209, -3.084)
H23: at (-0.063, -3.156, -0.522)
H24: at (1.434, -2.467, 0.159)
H25: at (-2.305, -2.237, 0.220)
H26: at (-3.543, -1.254, 2.129)
H27: at (-0.070, -0.080, 3.973)
H28: at (1.325, -0.998, 2.133)

Bonds of each atom but hydrogen, with their lengths:
C1: N2 1.453, H15 1.089, H16 1.100, H17 1.089
N2: C1 1.453, C3 1.454, C4 1.453
C3: N2 1.454, H18 1.097, H19 1.089, H20 1.089
C4: N2 1.453, C5 1.519, H21 1.089, H22 1.088
C5: C4 1.519, O6 1.206, O7 1.350
O6: C5 1.206
O7: C5 1.350, C8 1.442
C8: O7 1.442, C9 1.500, H23 1.087, H24 1.087
C9: C8 1.500, C10 1.392, C14 1.390
C10: C9 1.392, C11 1.388, H25 1.082
C11: C10 1.388, N12 1.335, H26 1.083
N12: C11 1.335, C13 1.336
C13: N12 1.336, C14 1.390, H27 1.082
C14: C9 1.390, C13 1.390, H28 1.081